# Geometry and vibrations, computed (isolated molecules, Å, at the energy minimum)

## O=C(Oc1cncnc1)[C@@H]1CC[C@@H]2CNC[C@@H]2C1, C13H17N3O2

Frequencies (harmonic, cm-1): 16, 27, 49, 61, 85, 104, 142, 193, 212, 243, 286, 308, 350, 352, 398, 418, 420, 456, 492, 561, 597, 617, 627, 658, 726, 735, 775, 795, 820, 842, 850, 895, 913, 933, 940, 953, 958, 974, 977, 1006, 1014, 1036, 1055, 1056, 1082, 1113, 1119, 1127, 1141, 1152, 1161, 1186, 1197, 1217, 1220, 1234, 1249, 1261, 1269, 1296, 1306, 1326, 1340, 1350, 1358, 1364, 1366, 1384, 1400, 1412, 1420, 1446, 1447, 1471, 1491, 1496, 1507, 1525, 1538, 1614, 1628, 1819, 2978, 3021, 3022, 3032, 3035, 3042, 3051, 3055, 3061, 3070, 3070, 3089, 3098, 3184, 3190, 3201, 3576
Zero-point energy: 8.042 eV
Entropy at 298.15 K (vibrations below 60 cm^-1 counted as 60): 523.5 J/(mol K)
Rotational constants (GHz): 1.192, 0.182, 0.173

35
O=C(Oc1cncnc1)[C@@H]1CC[C@@H]2CNC[C@@H]2C1 C13H17N3O2
C 2.9840 -1.3104 -1.1405
H 1.5156 -3.5563 -0.9922
H -0.1786 -3.7448 0.8851
H 2.8047 -3.5904 0.9185
H -0.1873 -1.4023 1.7308
H -3.9403 2.6293 -1.1178
C -1.2327 0.7579 0.4636
C 1.2623 -2.7152 -0.3427
O -1.3594 0.9963 1.6302
H 3.4195 -2.0240 -1.8509
H -3.3793 6.2378 0.7878
C 2.3434 -2.6153 0.7472
H 1.3610 0.0441 0.3960
C -2.0615 2.8789 -0.1125
C -0.7340 -1.6612 0.8226
C -0.1577 -2.9152 0.1756
H 4.2607 -1.9163 0.3703
C -2.9967 5.2618 0.5236
C -3.3169 3.2847 -0.5234
O -1.5842 1.6488 -0.5227
H -1.2108 -0.7051 -1.0562
C -1.3049 3.7621 0.6418
C 1.4662 -1.4323 -1.1621
H 0.8775 0.6389 -1.1924
H 1.0843 -1.5542 -2.1778
C -0.6509 -0.4868 -0.1426
H -0.3150 3.4965 0.9877
N -3.7957 4.4894 -0.2096
H -0.7998 -3.2060 -0.6606
H 3.3320 -0.3107 -1.4033
H -1.7686 -1.8339 1.1206
C 0.8128 -0.2134 -0.5140
N 3.3059 -1.6134 0.2573
H 1.9178 -2.2850 1.6974
N -1.7734 4.9653 0.9655

## O=C(Oc1cncnc1)[C@@H]1CC[C@H]2CNC[C@H]2C1, C13H17N3O2

Frequencies (harmonic, cm-1): 19, 29, 41, 59, 86, 129, 159, 166, 218, 238, 269, 300, 332, 341, 395, 419, 429, 477, 493, 566, 597, 622, 629, 652, 716, 734, 781, 802, 817, 837, 844, 871, 911, 926, 936, 952, 972, 977, 982, 1006, 1023, 1049, 1057, 1059, 1069, 1099, 1124, 1131, 1136, 1151, 1166, 1191, 1198, 1212, 1218, 1246, 1250, 1261, 1274, 1300, 1317, 1322, 1332, 1349, 1356, 1363, 1366, 1376, 1404, 1413, 1422, 1447, 1448, 1471, 1489, 1498, 1505, 1526, 1536, 1613, 1627, 1818, 2982, 3018, 3022, 3029, 3035, 3042, 3052, 3055, 3060, 3070, 3084, 3086, 3092, 3183, 3199, 3203, 3581
Zero-point energy: 8.042 eV
Entropy at 298.15 K (vibrations below 60 cm^-1 counted as 60): 522.5 J/(mol K)
Rotational constants (GHz): 1.471, 0.169, 0.162

35
O=C(Oc1cncnc1)[C@@H]1CC[C@H]2CNC[C@H]2C1 C13H17N3O2
C -0.4164 -1.6085 -0.2204
N 4.5808 2.8176 2.2124
H 0.1804 0.3132 -1.0324
H 6.5321 2.2157 2.4489
H 4.2771 -0.4513 0.2716
C 4.3440 0.4785 0.8182
O 2.0240 1.0711 0.3613
C 0.0677 -0.1725 -0.0603
C 3.4063 2.4840 1.6765
C -1.9304 -1.3231 -2.2971
H -4.5321 -1.7015 -1.0861
H -0.4055 -2.0804 0.7638
H -4.6556 0.0665 -1.0618
C 3.2445 1.3114 0.9619
H -3.1724 -1.1529 0.8142
O 1.8985 -0.9822 1.3011
H -3.0049 1.2507 0.6296
N 5.5212 0.8008 1.3513
C 1.4111 -0.1322 0.6125
C -2.8434 -0.7493 -0.1457
C -0.9390 0.6465 0.7595
C 5.5751 1.9531 2.0201
C -3.9631 -0.7684 -1.1768
C -1.8207 -1.6843 -0.8072
H 2.5755 3.1652 1.8088
C -2.2893 0.6595 0.0557
H -0.5685 1.6628 0.8946
H -2.1839 1.1436 -0.9183
H 0.2817 -2.1739 -0.8413
H -1.0341 0.1943 1.7515
H -2.1855 -2.7065 -0.6819
H -3.7650 -1.0339 -3.2187
H -1.1327 -0.6394 -2.5987
H -1.8411 -2.2159 -2.9194
N -3.2363 -0.6586 -2.4474